Computed bonds broken and formed (gas phase, 298.15 K, bond dissociation enthalpies in kcal/mol, from a machine-learned potential, ±0.6 kcal/mol)

CN(C)CSC(=O)Cc1ccc([N+](=O)[O-])cc1 + C → CCSC(=O)Cc1ccc([N+](=O)[O-])cc1 + CNC
Broken: C-N in CN(C)CSC(=O)Cc1ccc([N+](=O)[O-])cc1 77.2, C-H in C 104.7
Formed: C-C in CCSC(=O)Cc1ccc([N+](=O)[O-])cc1 84.9, N-H in CNC 93.8
ΔH = 181.9 - 178.7 = 3.2 kcal/mol

OCC1CN(CO)CCO1 + [H][H] → CC1CN(CO)CCO1 + O
Broken: C-O in OCC1CN(CO)CCO1 96.1, H-H in [H][H] 104.1
Formed: C-H in CC1CN(CO)CCO1 102.9, O-H in O 118.6
ΔH = 200.2 - 221.5 = -21.3 kcal/mol